**Effects of one substituent (calculated, isolated molecules, 298.15 K, ±0.5 kcal/mol)**

Bond dissociation enthalpy:

substituent	molecule	product	bond dissociation enthalpy (kcal/mol)
H	CC(=O)OCCP(C)C	[CH2]C(=O)OCCP(C)C + [H]	98.5
carboxymethyl	CC(=O)OC(CC(=O)O)CP(C)C	[CH2]C(=O)OC(CC(=O)O)CP(C)C + [H]	99.4
nitro	CC(=O)OC(CP(C)C)[N+](=O)[O-]	[CH2]C(=O)OC(CP(C)C)[N+](=O)[O-] + [H]	98.9
formyl	CC(=O)OC(C=O)CP(C)C	[CH2]C(=O)OC(C=O)CP(C)C + [H]	99.2
fluoro	CC(=O)OC(F)CP(C)C	[CH2]C(=O)OC(F)CP(C)C + [H]	98.6
2-hydroxyethyl	CC(=O)OC(CCO)CP(C)C	[CH2]C(=O)OC(CCO)CP(C)C + [H]	98.8

substituent	molecule	product	bond dissociation enthalpy (kcal/mol)
hydroxy	CC(C)(O)CC1CC1	[CH3] + C[C](O)CC1CC1	85.2
chloro	CC(C)(Cl)CC1CC1	[CH3] + C[C](Cl)CC1CC1	87.7
tert-butyl	CC(C)(C)C(C)(C)CC1CC1	C[C](CC1CC1)C(C)(C)C + [CH3]	83.5
phenyl	CC(C)(CC1CC1)c1ccccc1	[CH3] + C[C](CC1CC1)c1ccccc1	76.2
methyl	CC(C)(C)CC1CC1	[CH3] + C[C](C)CC1CC1	87.2
acetyl	CC(=O)C(C)(C)CC1CC1	C[C](CC1CC1)C(C)=O + [CH3]	78.1
ethyl	CCC(C)(C)CC1CC1	CC[C](C)CC1CC1 + [CH3]	86.8
dimethylamino	CN(C)C(C)(C)CC1CC1	C[C](CC1CC1)N(C)C + [CH3]	80.3
aminomethyl	CC(C)(CN)CC1CC1	[CH3] + C[C](CN)CC1CC1	87.3
mercapto	CC(C)(S)CC1CC1	[CH3] + C[C](S)CC1CC1	82.9
methoxy	COC(C)(C)CC1CC1	CO[C](C)CC1CC1 + [CH3]	85.6
cyclopropyl	CC(C)(CC1CC1)C1CC1	[CH3] + C[C](CC1CC1)C1CC1	84.8

Hydrogenation of the C=C bond with [H][H]:

substituent	molecule	product	reaction enthalpy (kcal/mol)
methoxy	COC1CCC=C1N(C)C	COC1CCCC1N(C)C	-22.4
ethyl	CCC1CCC=C1N(C)C	CCC1CCCC1N(C)C	-21.3
fluoro	CN(C)C1=CCCC1F	CN(C)C1CCCC1F	-20.8
4-methoxyphenyl	COc1ccc(C2CCC=C2N(C)C)cc1	COc1ccc(C2CCCC2N(C)C)cc1	-20.6
chloromethyl	CN(C)C1=CCCC1CCl	CN(C)C1CCCC1CCl	-21.0
phenyl	CN(C)C1=CCCC1c1ccccc1	CN(C)C1CCCC1c1ccccc1	-20.9
H	CN(C)C1=CCCC1	CN(C)C1CCCC1	-21.6